# Geometry and vibrations (computed, gas phase, Å, at the energy minimum)

## O=CCC(=O)C[C@H](O)[C@H]1CO1, C7H10O4

21
O=CCC(=O)C[C@H](O)[C@H]1CO1
O -3.289 -0.331 -0.450
C -2.805 0.086 -1.474
C -1.619 1.010 -1.540
C -1.108 1.422 -0.180
O -1.158 2.573 0.188
C -0.471 0.354 0.683
C 1.038 0.388 0.505
O 1.323 0.083 -0.848
C 1.718 -0.594 1.425
C 1.927 -1.982 1.029
O 3.004 -1.028 0.976
H -3.229 -0.201 -2.452
H -1.895 1.896 -2.113
H -0.819 0.495 -2.081
H -0.720 0.573 1.720
H -0.844 -0.636 0.425
H 1.400 1.394 0.745
H 2.269 -0.096 -0.891
H 1.669 -0.354 2.482
H 1.572 -2.308 0.061
H 2.039 -2.741 1.790

Harmonic vibrations (cm^-1): 32, 52, 75, 103, 124, 137, 174, 232, 274, 318, 397, 463, 476, 520, 562, 637, 726, 768, 820, 841, 877, 896, 942, 981, 1006, 1028, 1069, 1102, 1133, 1162, 1176, 1192, 1217, 1251, 1271, 1307, 1318, 1347, 1392, 1420, 1420, 1445, 1458, 1478, 1530, 1771, 1782, 2945, 3015, 3040, 3073, 3102, 3128, 3134, 3146, 3227, 3774
Zero-point energy: 438 kJ/mol
Entropy at 298.15 K (vibrations below 60 cm^-1 counted as 60): 448.5 J/(mol K)
Rotational constants (GHz): 2.068, 0.585, 0.536

## O=CCC(=O)C[C@H](O)CO, C6H10O4

20
O=CCC(=O)C[C@H](O)CO
O 2.434 0.051 1.879
C 1.853 1.000 2.342
C 0.723 1.722 1.648
C 0.478 1.186 0.255
O 0.863 1.810 -0.713
C -0.256 -0.122 0.146
C -0.190 -0.744 -1.239
O -0.738 0.120 -2.223
C -1.010 -2.016 -1.316
O -2.380 -1.758 -1.078
H 2.129 1.405 3.330
H 0.969 2.783 1.594
H -0.169 1.615 2.273
H 0.155 -0.807 0.891
H -1.302 0.054 0.418
H 0.853 -0.980 -1.478
H -0.235 0.940 -2.172
H -0.863 -2.466 -2.301
H -0.682 -2.725 -0.557
H -2.631 -1.069 -1.700

Harmonic vibrations (cm^-1): 36, 51, 95, 106, 134, 166, 208, 255, 321, 348, 435, 453, 473, 576, 591, 640, 726, 739, 861, 879, 928, 938, 957, 1003, 1075, 1103, 1137, 1152, 1208, 1228, 1237, 1284, 1321, 1371, 1379, 1404, 1418, 1428, 1438, 1451, 1464, 1508, 1760, 1782, 2952, 3016, 3036, 3037, 3042, 3088, 3104, 3108, 3772, 3811
Zero-point energy: 425 kJ/mol
Entropy at 298.15 K (vibrations below 60 cm^-1 counted as 60): 434.9 J/(mol K)
Rotational constants (GHz): 2.408, 0.702, 0.625